Calculated positions (pm), relaxed molecules. Atoms in the order of the SMILES, hydrogens last

C1: at (-513.6, -135.5, -282.3)
C2: at (-396.7, -156.0, -197.4)
C3: at (-299.8, -172.5, -127.7)
C4: at (-183.6, -196.4, -43.4)
O5: at (-108.0, -74.4, -34.9)
C6: at (4.9, -85.5, 37.6)
O7: at (39.8, -188.0, 91.0)
C8: at (76.7, 42.8, 41.3)
C9: at (192.9, 49.0, 106.0)
O10: at (261.3, 167.0, 111.0)
C11: at (381.9, 166.4, 176.9)
C12: at (442.4, 303.0, 173.0)
O13: at (428.3, 68.9, 228.3)
H14: at (-491.8, -162.9, -385.3)
H15: at (-597.1, -196.0, -247.6)
H16: at (-544.1, -31.1, -280.3)
H17: at (-213.0, -227.1, 56.9)
H18: at (-120.2, -274.6, -84.8)
H19: at (33.9, 128.3, -8.5)
H20: at (238.0, -35.2, 156.3)
H21: at (537.4, 301.8, 225.0)
H22: at (374.4, 374.0, 219.7)
H23: at (456.0, 333.6, 69.5)

Bonds of each atom but hydrogen, with their lengths:
C1: C2 145.9, H14 108.8, H15 108.8, H16 108.8
C2: C1 145.9, C3 120.5
C3: C2 120.5, C4 145.5
C4: C3 145.5, O5 143.8, H17 108.9, H18 108.9
O5: C4 143.8, C6 134.6
C6: O5 134.6, O7 120.7, C8 147.1
O7: C6 120.7
C8: C6 147.1, C9 133.1, H19 107.8
C9: C8 133.1, O10 136.5, H20 108.0
O10: C9 136.5, C11 137.4
C11: O10 137.4, C12 149.4, O13 119.6
C12: C11 149.4, H21 108.3, H22 108.8, H23 108.8
O13: C11 119.6

Double bonds: C6=O7, C8=C9, C11=O13
Triple bond: C2#C3

SMILES: CC#CCOC(=O)/C=C/OC(C)=O

C1: at (-78.4, 88.7, -367.8)
C2: at (-62.2, 103.2, -218.4)
O3: at (-101.8, 200.6, -157.3)
N4: at (1.1, -0.8, -156.8)
C5: at (35.6, 5.1, -18.3)
C6: at (31.2, -124.8, 57.1)
C7: at (115.4, -133.9, 182.5)
C8: at (87.2, -2.8, 258.0)
C9: at (-56.4, 36.1, 219.2)
C10: at (-74.9, -19.9, 80.0)
H11: at (6.0, 136.9, -417.2)
H12: at (-169.1, 139.8, -398.2)
H13: at (-82.2, -15.3, -399.5)
H14: at (42.8, -72.0, -214.0)
H15: at (111.1, 78.4, 7.1)
H16: at (9.2, -214.3, 0.7)
H17: at (221.7, -147.5, 162.1)
H18: at (81.7, -219.5, 241.1)
H19: at (99.8, -13.7, 365.5)
H20: at (156.8, 74.5, 225.4)
H21: at (-128.1, -11.5, 286.3)
H22: at (-72.7, 143.7, 223.7)
H23: at (-174.1, -30.8, 38.7)

Bonds of each atom but hydrogen, with their lengths:
C1: C2 151.0, H11 109.0, H12 108.5, H13 108.8
C2: C1 151.0, O3 121.6, N4 136.4
O3: C2 121.6
N4: C2 136.4, C5 142.9, H14 100.4
C5: N4 142.9, C6 150.3, C10 150.0, H15 108.3
C6: C5 150.3, C7 151.3, C10 150.9, H16 108.1
C7: C6 151.3, C8 153.9, H17 109.1, H18 109.1
C8: C7 153.9, C9 153.8, H19 108.8, H20 109.0
C9: C8 153.8, C10 151.2, H21 109.1, H22 108.9
C10: C5 150.0, C6 150.9, C9 151.2, H23 108.0

Double bond: C2=O3

SMILES: CC(=O)N[C@@H]1[C@H]2CCC[C@H]21

C1: at (245.7, -203.6, -179.0)
C2: at (176.0, -126.6, -94.7)
C3: at (133.4, 9.1, -127.1)
C4: at (64.1, 84.7, -44.8)
C5: at (-8.2, 157.8, 35.9)
C6: at (-158.9, 156.3, 35.4)
O7: at (-212.9, 118.4, 160.3)
C8: at (-190.4, -17.9, 189.4)
H9: at (275.4, -303.7, -151.8)
H10: at (274.4, -167.6, -276.9)
H11: at (148.3, -164.1, 3.1)
H12: at (161.0, 48.7, -224.3)
H13: at (40.0, 222.8, 108.3)
H14: at (-196.9, 256.5, 16.4)
H15: at (-194.5, 89.6, -43.8)
H16: at (-232.0, -81.9, 110.8)
H17: at (-240.7, -38.8, 283.3)
H18: at (-83.9, -39.9, 199.6)

Bonds of each atom but hydrogen, with their lengths:
C1: C2 133.8, H9 107.9, H10 108.2
C2: C1 133.8, C3 145.9, H11 108.3
C3: C2 145.9, C4 131.5, H12 108.5
C4: C3 131.5, C5 130.7
C5: C4 130.7, C6 150.7, H13 108.6
C6: C5 150.7, O7 141.3, H14 108.8, H15 109.5
O7: C6 141.3, C8 141.2
C8: O7 141.2, H16 109.6, H17 108.6, H18 109.2

Double bonds: C1=C2, C3=C4, C4=C5

SMILES: C=CC=C=CCOC